**Bonds broken and formed, calculated (gas phase, 298.15 K, bond dissociation enthalpies in kJ/mol, machine-learned potential, ±2 kJ/mol)**

O=C=CCCF + hydrogen bromide, Br → O=C=CBr + CCF: ΔH 46 kJ/mol
  broken: C-C in O=C=CCCF 388, Br-H in hydrogen bromide, Br 365
  formed: C-Br in O=C=CBr 276, C-H in CCF 431

O=C=CCOc1ccccc1 + hydrogen bromide, Br → BrCOc1ccccc1 + ketene, C=C=O: ΔH 13 kJ/mol
  broken: C-C in O=C=CCOc1ccccc1 377, Br-H in hydrogen bromide, Br 365
  formed: C-Br in BrCOc1ccccc1 286, C-H in ketene, C=C=O 443

O=C=CCS + hydrogen sulfide, S → SCS + ketene, C=C=O: ΔH 12 kJ/mol
  broken: C-C in O=C=CCS 357, S-H in hydrogen sulfide, S 380
  formed: C-S in SCS 282, C-H in ketene, C=C=O 443

O=C=CCc1ccc(Cl)cc1 + chlorine, ClCl → Clc1ccc(Cl)cc1 + O=C=CCCl: ΔH -85 kJ/mol
  broken: C-C in O=C=CCc1ccc(Cl)cc1 383, Cl-Cl in chlorine, ClCl 242
  formed: C-Cl in Clc1ccc(Cl)cc1 406, C-Cl in O=C=CCCl 304